Isomers of C15H19BrS (calculated, isolated molecules, 298.15 K, from a machine-learned potential, ±1.1 kJ/mol):

isomer	ΔH relative to the lowest isomer listed (kJ/mol)
CC(C)(C)[C@@]12C[C@H](Br)[C@]1(Sc1ccccc1)C2	0.0
CC(C)(C)[C@@]12C[C@@H](Br)[C@]1(Sc1ccccc1)C2	13.5